Calculated bonds broken and formed (gas phase, 298.15 K, bond dissociation enthalpies in kJ/mol, machine-learned potential, ±2 kJ/mol)

Nc1cc(O)cc(Cl)n1 + C (methane) -> CCl (chloromethane) + Nc1cc(O)ccn1
Broken: Cl-C in Nc1cc(O)cc(Cl)n1 390, C-H in C (methane) 438
Formed: Cl-C in CCl (chloromethane) 350, C-H in Nc1cc(O)ccn1 450
ΔH = 828 - 800 = 28 kJ/mol

CC#CCC(N)=S + CCl (chloromethane) -> C (methane) + NC(=S)CC#CCCl
Broken: H-C in CC#CCC(N)=S 382, C-Cl in CCl (chloromethane) 350
Formed: H-C in C (methane) 438, C-Cl in NC(=S)CC#CCCl 295
ΔH = 732 - 733 = -1 kJ/mol